Computed bonds broken and formed (gas phase, 298.15 K, bond dissociation enthalpies in kcal/mol, machine-learned potential, ±0.5 kcal/mol):

C=CCC(C)C(=O)O + BrBr (bromine) → CC(Br)C(=O)O + C=CCBr
Broken: C-C in C=CCC(C)C(=O)O 67.4, Br-Br in BrBr (bromine) 46.0
Formed: C-Br in CC(Br)C(=O)O 60.7, C-Br in C=CCBr 56.1
ΔH = 113.4 - 116.8 = -3.4 kcal/mol

COC(=O)CNS(=O)(=O)c1cccc(C(C)=O)c1 + OO (hydrogen peroxide) → CO (methanol) + COC(=O)CNS(=O)(=O)c1cccc(C(=O)O)c1
Broken: C-C in COC(=O)CNS(=O)(=O)c1cccc(C(C)=O)c1 86.1, O-O in OO (hydrogen peroxide) 50.1
Formed: C-O in CO (methanol) 91.8, C-O in COC(=O)CNS(=O)(=O)c1cccc(C(=O)O)c1 108.7
ΔH = 136.2 - 200.5 = -64.3 kcal/mol

C=C(C)CCCl + [H][H] (hydrogen) → C (methane) + C=CCCCl
Broken: C-C in C=C(C)CCCl 99.5, H-H in [H][H] (hydrogen) 104.1
Formed: C-H in C (methane) 104.7, C-H in C=CCCCl 108.2
ΔH = 203.6 - 212.9 = -9.3 kcal/mol